**Bond lengths and angles, calculated (isolated molecules, atoms numbered as in the SMILES, hydrogens last)**

O=C(Nc1ccccc1)c1nsc(C(=O)Nc2ccccc2)n1

bond: length (Å)
O1=C2: 1.213
C2-N3: 1.358
N3-C4: 1.405
C4:C5: 1.397
C5:C6: 1.386
C6:C7: 1.391
C7:C8: 1.389
C8:C9: 1.391
C2-C10: 1.507
C10:N11: 1.319
N11:S12: 1.641
S12:C13: 1.705
C13-C14: 1.493
C14=O15: 1.219
C14-N16: 1.351
N16-C17: 1.406
C17:C18: 1.396
C18:C19: 1.386
C19:C20: 1.391
C20:C21: 1.389
C21:C22: 1.391
C13:N23: 1.308
C9:C4: 1.395
N23:C10: 1.359
C22:C17: 1.394

angle: value (degrees)
O1-C2-N3: 126.8
O1-C2-C10: 121.0
N3-C2-C10: 112.2
C2-N3-C4: 128.2
N3-C4-C5: 116.9
N3-C4-C9: 123.2
C5-C4-C9: 119.9
C4-C5-C6: 120.3
C5-C6-C7: 120.2
C6-C7-C8: 119.3
C7-C8-C9: 121.3
C8-C9-C4: 119.0
C2-C10-N11: 121.2
C2-C10-N23: 119.9

CCO[C@@H]1CS[C@@H]2[C@H](C1)C[C@@H]1[C@H](N)[C@@H](C(N)=O)[C@H](Br)[C@H]12

bond: length (Å)
C1-C2: 1.509
C2-O3: 1.415
O3-C4: 1.422
C4-C5: 1.528
C5-S6: 1.804
S6-C7: 1.811
C7-C8: 1.574
C8-C9: 1.521
C8-C10: 1.557
C10-C11: 1.520
C11-C12: 1.527
C12-N13: 1.466
C12-C14: 1.554
C14-C15: 1.521
C15-N16: 1.359
C15=O17: 1.217
C14-C18: 1.557
C18-Br19: 1.952
C18-C20: 1.506
C9-C4: 1.529
C20-C11: 1.522
C20-C7: 1.514

angle: value (degrees)
C1-C2-O3: 107.9
C2-O3-C4: 113.9
O3-C4-C5: 105.2
O3-C4-C9: 112.0
C5-C4-C9: 112.5
C4-C5-S6: 112.5
C5-S6-C7: 95.2
S6-C7-C8: 113.7
S6-C7-C20: 113.8
C8-C7-C20: 102.9
C7-C8-C9: 112.7
C7-C8-C10: 105.8
C9-C8-C10: 112.0
C8-C9-C4: 113.1

CCO[C@@H]1CS[C@@H]2[C@H](C1)C[C@H]1[C@H](N)[C@@H](C(N)=O)[C@H](Br)[C@@H]12

bond: length (Å)
C1-C2: 1.509
C2-O3: 1.414
O3-C4: 1.422
C4-C5: 1.529
C5-S6: 1.818
S6-C7: 1.815
C7-C8: 1.562
C8-C9: 1.525
C8-C10: 1.562
C10-C11: 1.526
C11-C12: 1.523
C12-N13: 1.458
C12-C14: 1.562
C14-C15: 1.520
C15-N16: 1.357
C15=O17: 1.217
C14-C18: 1.543
C18-Br19: 1.957
C18-C20: 1.520
C9-C4: 1.523
C20-C11: 1.518
C20-C7: 1.523

angle: value (degrees)
C1-C2-O3: 108.0
C2-O3-C4: 113.5
O3-C4-C5: 106.7
O3-C4-C9: 112.2
C5-C4-C9: 111.4
C4-C5-S6: 115.4
C5-S6-C7: 96.6
S6-C7-C8: 110.8
S6-C7-C20: 115.3
C8-C7-C20: 100.3
C7-C8-C9: 113.8
C7-C8-C10: 107.0
C9-C8-C10: 112.9
C8-C9-C4: 111.4

CCO[C@@H]1CS[C@H]2[C@@H](C1)C[C@@H]1[C@H](N)[C@@H](C(N)=O)[C@H](Br)[C@H]12

bond: length (Å)
C1-C2: 1.509
C2-O3: 1.414
O3-C4: 1.416
C4-C5: 1.540
C5-S6: 1.803
S6-C7: 1.813
C7-C8: 1.578
C8-C9: 1.526
C8-C10: 1.556
C10-C11: 1.518
C11-C12: 1.527
C12-N13: 1.466
C12-C14: 1.554
C14-C15: 1.522
C15-N16: 1.359
C15=O17: 1.216
C14-C18: 1.558
C18-Br19: 1.953
C18-C20: 1.507
C9-C4: 1.517
C20-C11: 1.520
C20-C7: 1.522

angle: value (degrees)
C1-C2-O3: 108.1
C2-O3-C4: 113.4
O3-C4-C5: 111.5
O3-C4-C9: 106.0
C5-C4-C9: 112.9
C4-C5-S6: 113.3
C5-S6-C7: 94.3
S6-C7-C8: 112.8
S6-C7-C20: 111.9
C8-C7-C20: 103.3
C7-C8-C9: 113.3
C7-C8-C10: 105.9
C9-C8-C10: 110.0
C8-C9-C4: 114.7

c1ccc2c(c1)CC[C@@H]2Cc1ccncc1

bond: length (Å)
C1:C2: 1.394
C2:C3: 1.392
C3:C4: 1.390
C4:C5: 1.392
C5:C6: 1.390
C5-C7: 1.506
C7-C8: 1.542
C8-C9: 1.545
C9-C10: 1.544
C10-C11: 1.502
C11:C12: 1.393
C12:C13: 1.389
C13:N14: 1.335
N14:C15: 1.336
C15:C16: 1.389
C6:C1: 1.392
C16:C11: 1.394
C9-C4: 1.508

angle: value (degrees)
C2-C1-C6: 120.5
C1-C2-C3: 120.3
C2-C3-C4: 119.0
C3-C4-C5: 120.7
C3-C4-C9: 128.1
C5-C4-C9: 111.1
C4-C5-C6: 120.3
C4-C5-C7: 110.7
C6-C5-C7: 128.9
C5-C6-C1: 119.1
C5-C7-C8: 103.1
C7-C8-C9: 106.2
C8-C9-C10: 113.8
C8-C9-C4: 102.6

C=C[C@@H](Cl)CCC(C)(C)C

bond: length (Å)
C1=C2: 1.331
C2-C3: 1.490
C3-Cl4: 1.808
C3-C5: 1.521
C5-C6: 1.525
C6-C7: 1.536
C7-C8: 1.527
C7-C9: 1.527
C7-C10: 1.528

angle: value (degrees)
C1-C2-C3: 123.5
C2-C3-Cl4: 108.2
C2-C3-C5: 113.4
Cl4-C3-C5: 108.6
C3-C5-C6: 111.5
C5-C6-C7: 115.6
C6-C7-C8: 111.0
C6-C7-C9: 107.7
C6-C7-C10: 110.7
C8-C7-C9: 109.0
C8-C7-C10: 109.5
C9-C7-C10: 108.8